**Calculated enthalpies of isomers (isolated molecules, 298.15 K)**

C6H13N (±0.014 eV)

isomer	ΔH relative to the lowest isomer listed (eV)
CC(C)(C)/C=C/N	0.000
C/N=C/C(C)(C)C	0.039
C/C=N/CC(C)C	0.039
CC(C)C/C=C\N	0.051
CC(C)/C=C/CN	0.261
C/C=C/N(C)CC	0.535
C=CN(C)CCC	0.565
CC/C=C/N(C)C	0.597

C8H10FN3O2 (±0.03 eV)

isomer	ΔH relative to the lowest isomer listed (eV)
CC(=O)Nc1cnccc1O[C@H](N)F	0.000
O[C@H](c1cncnc1)N1CCO[C@@H]1F	0.958
C[C@](CF)(CC(=O)O)c1cnncn1	1.057
O=C(Nc1ccno1)N[C@@H]1C[C@H](F)C1	1.962
N[C@]1(F)N[C@H]1Oc1ccncc1CO	1.968

C8H11F2NO (±0.01 eV)

isomer	ΔH relative to the lowest isomer listed (eV)
C=C[C@H](N/C=C\C(C)=O)C(F)F	0.000
C=C[C@H](N/C=C/C(C)=O)C(F)F	0.175

C6H6N2O2S (±0.02 eV)

isomer	ΔH relative to the lowest isomer listed (eV)
NC(=O)c1cscc1C(N)=O	0.000
C#Cc1cc(S(C)(=O)=O)[nH]n1	3.878
C#Cc1cc(S(C)(=O)=O)n[nH]1	3.885
CSc1cncc([N+](=O)[O-])c1	4.111
CSc1cnccc1[N+](=O)[O-]	4.316

C10H11ClOS (±0.01 eV)

isomer	ΔH relative to the lowest isomer listed (eV)
C=C[C@H](c1ccc(Cl)cc1)[S@@](C)=O	0.000
C=C[C@H](c1ccc(Cl)cc1)[S@](C)=O	0.005

C12H14OSSi (±0.03 eV)

isomer	ΔH relative to the lowest isomer listed (eV)
Cc1ccc([SiH2]OCc2cccs2)cc1	0.000
c1ccc(C[SiH2]OCc2cccs2)cc1	0.008